## Computed vibrations of COC/C=C/[C@H]1C[C@@H]1OC(F)(F)F, C8H11F3O2 (isolated molecules, harmonic)

Harmonic vibrations (cm^-1): 23, 30, 53, 73, 100, 111, 133, 185, 219, 283, 304, 353, 393, 400, 442, 475, 536, 577, 608, 640, 689, 795, 824, 862, 910, 949, 955, 988, 996, 1006, 1068, 1096, 1106, 1121, 1131, 1167, 1185, 1189, 1202, 1219, 1236, 1270, 1289, 1308, 1322, 1346, 1360, 1398, 1435, 1477, 1496, 1500, 1503, 1519, 1720, 2995, 3000, 3063, 3088, 3136, 3143, 3157, 3163, 3177, 3190, 3256
Zero-point energy: 117.1 kcal/mol
Entropy at 298.15 K (vibrations below 60 cm^-1 counted as 60): 489.0 J/(mol K)
Rotational constants (GHz): 2.115, 0.270, 0.263